## Bond dissociation enthalpy by substituent, calculated (gas phase, 298.15 K, machine-learned potential, ±2 kJ/mol)

{"substituent": "H", "molecule": "CBCN", "product": "C[B]CN + [H]", "bond_dissociation_enthalpy_kj_per_mol": 436}
{"substituent": "fluoromethyl", "molecule": "NCBCCF", "product": "NC[B]CCF + [H]", "bond_dissociation_enthalpy_kj_per_mol": 436}
{"substituent": "methyl", "molecule": "CCBCN", "product": "CC[B]CN + [H]", "bond_dissociation_enthalpy_kj_per_mol": 436}
{"substituent": "trimethylsilyl", "molecule": "C[Si](C)(C)CBCN", "product": "C[Si](C)(C)C[B]CN + [H]", "bond_dissociation_enthalpy_kj_per_mol": 437}
{"substituent": "cyano", "molecule": "N#CCBCN", "product": "N#CC[B]CN + [H]", "bond_dissociation_enthalpy_kj_per_mol": 439}
{"substituent": "2-thienyl", "molecule": "NCBCc1cccs1", "product": "NC[B]Cc1cccs1 + [H]", "bond_dissociation_enthalpy_kj_per_mol": 439}
{"substituent": "4-methoxyphenyl", "molecule": "COc1ccc(CBCN)cc1", "product": "COc1ccc(C[B]CN)cc1 + [H]", "bond_dissociation_enthalpy_kj_per_mol": 439}

{"substituent": "carbamoyl", "molecule": "CC(=O)Nc1cncc(C(N)=O)c1", "product": "CC(=O)Nc1cn[c]c(C(N)=O)c1 + [H]", "bond_dissociation_enthalpy_kj_per_mol": 442}
{"substituent": "cyclopropyl", "molecule": "CC(=O)Nc1cncc(C2CC2)c1", "product": "CC(=O)Nc1cn[c]c(C2CC2)c1 + [H]", "bond_dissociation_enthalpy_kj_per_mol": 444}
{"substituent": "amino", "molecule": "CC(=O)Nc1cncc(N)c1", "product": "CC(=O)Nc1cn[c]c(N)c1 + [H]", "bond_dissociation_enthalpy_kj_per_mol": 450}
{"substituent": "formyl", "molecule": "CC(=O)Nc1cncc(C=O)c1", "product": "CC(=O)Nc1cn[c]c(C=O)c1 + [H]", "bond_dissociation_enthalpy_kj_per_mol": 452}
{"substituent": "ethyl", "molecule": "CCc1cncc(NC(C)=O)c1", "product": "CCc1[c]ncc(NC(C)=O)c1 + [H]", "bond_dissociation_enthalpy_kj_per_mol": 453}
{"substituent": "carboxy", "molecule": "CC(=O)Nc1cncc(C(=O)O)c1", "product": "CC(=O)Nc1cn[c]c(C(=O)O)c1 + [H]", "bond_dissociation_enthalpy_kj_per_mol": 456}
{"substituent": "trifluoromethyl", "molecule": "CC(=O)Nc1cncc(C(F)(F)F)c1", "product": "CC(=O)Nc1cn[c]c(C(F)(F)F)c1 + [H]", "bond_dissociation_enthalpy_kj_per_mol": 457}
{"substituent": "chloro", "molecule": "CC(=O)Nc1cncc(Cl)c1", "product": "CC(=O)Nc1cn[c]c(Cl)c1 + [H]", "bond_dissociation_enthalpy_kj_per_mol": 459}

{"substituent": "tert-butyl", "molecule": "COc1ccc(C(C)(C)C)cc1", "product": "COc1[c]cc(C(C)(C)C)cc1 + [H]", "bond_dissociation_enthalpy_kj_per_mol": 469}
{"substituent": "aminomethyl", "molecule": "COc1ccc(CN)cc1", "product": "COc1[c]cc(CN)cc1 + [H]", "bond_dissociation_enthalpy_kj_per_mol": 470}
{"substituent": "amino", "molecule": "COc1ccc(N)cc1", "product": "COc1[c]cc(N)cc1 + [H]", "bond_dissociation_enthalpy_kj_per_mol": 470}
{"substituent": "oxiranyl", "molecule": "(4-methoxyphenyl)oxirane, COc1ccc(C2CO2)cc1", "product": "COc1[c]cc(C2CO2)cc1 + [H]", "bond_dissociation_enthalpy_kj_per_mol": 471}
{"substituent": "2-oxopropyl", "molecule": "COc1ccc(CC(C)=O)cc1", "product": "COc1[c]cc(CC(C)=O)cc1 + [H]", "bond_dissociation_enthalpy_kj_per_mol": 471}
{"substituent": "acetoxy", "molecule": "COc1ccc(OC(C)=O)cc1", "product": "COc1[c]cc(OC(C)=O)cc1 + [H]", "bond_dissociation_enthalpy_kj_per_mol": 472}
{"substituent": "methylsulfonyl", "molecule": "COc1ccc(S(C)(=O)=O)cc1", "product": "COc1[c]cc(S(C)(=O)=O)cc1 + [H]", "bond_dissociation_enthalpy_kj_per_mol": 473}
{"substituent": "cyano", "molecule": "COc1ccc(C#N)cc1", "product": "COc1[c]cc(C#N)cc1 + [H]", "bond_dissociation_enthalpy_kj_per_mol": 474}